# Tautomeric equilibria, calculated (isolated molecules, 298.15 K, ±0.4 kcal/mol)

tautomer A,tautomer B,ΔH (A to B) (kcal/mol),ΔG (A to B) (kcal/mol),B at equilibrium (%)
CP(C)c1coc(S)c1,CP(C)C1=COC(=S)C1,3.7,4.1,<1
CP(C)c1nn[nH]n1,CP(C)c1nnn[nH]1,-0.3,-0.3,63
CP(C)c1nnn[nH]1,CP(C)c1nn[nH]n1,0.3,0.3,37
CP(C)n1ncnc1N,CP(C)n1nc[nH]c1=N,13.1,13.0,<1
CP(C)n1ncnc1N,CP(C)n1[nH]cnc1=N,24.9,25.1,<1
CSC1CCC(C=O)S1,CSC1CCC(=CO)S1,6.5,6.5,<1
CSCOC(=O)C1CC1,CSCOC(O)=C1CC1,37.9,37.5,<1
CSc1c[nH]nn1,CSc1cn[nH]n1,-3.8,-3.8,>99
CSc1c[nH]nn1,CSc1cnn[nH]1,0.8,0.8,21
CSc1cn[nH]n1,CSc1cnn[nH]1,4.6,4.6,<1
CSc1cn[nH]n1,CSc1c[nH]nn1,3.8,3.8,<1